Distorted molecules: calculated forces (eV/Å, ±0.009) and positions (Å); atoms in the order of the SMILES, hydrogens last

c1ccc(OC2=NOCC2)cc1

Energy above the relaxed shape: 4.017 eV

atom,Fx (eV/Å),Fy (eV/Å),Fz (eV/Å),x (Å),y (Å),z (Å)
C1,-12.218,-4.472,0.155,-1.720,-2.221,-1.928
C2,4.824,2.870,2.736,-0.562,-2.099,-2.441
C3,4.514,0.198,0.776,0.289,-1.434,-1.501
C4,-4.550,0.190,-2.631,0.011,-1.112,-0.159
O5,-0.433,0.424,-0.824,0.910,-0.446,0.660
C6,2.125,-2.060,2.622,0.774,0.930,0.737
N7,-0.917,2.044,-0.280,-0.168,1.610,0.288
O8,0.794,-1.784,-0.076,-0.031,2.972,0.835
C9,-0.320,-6.320,-5.357,1.344,3.069,1.439
C10,-7.865,3.895,0.775,1.745,1.520,1.775
C11,1.182,-2.030,1.617,-1.452,-1.189,0.159
C12,9.236,4.181,-0.582,-2.387,-1.989,-0.642
H13,2.185,1.145,0.923,-2.576,-2.776,-2.589
H14,0.406,-0.469,-1.622,-0.247,-2.365,-3.387
H15,-1.755,-0.242,-0.190,1.410,-1.270,-1.708
H16,0.696,0.923,0.416,1.926,3.338,0.572
H17,-0.147,3.951,4.664,1.150,3.624,2.198
H18,0.126,-0.267,-1.179,1.418,1.323,2.835
H19,5.822,-1.298,-0.958,2.680,1.320,1.681
H20,-0.315,-0.025,-1.244,-1.648,-0.924,1.235
H21,-3.388,-0.856,0.256,-3.294,-2.062,-0.221

Bond to hydrogen, length, relaxed length, force on H away from its neighbour:
C1–H13 1.216 1.081 -2.563
C2–H14 1.032 1.080 1.732
C3–H15 1.152 1.080 -1.709
C9–H16 1.078 1.093 0.271
C9–H17 0.960 1.085 6.001
C10–H18 1.127 1.091 -1.099
C10–H19 0.961 1.085 6.030
C11–H20 1.125 1.079 -1.140
C12–H21 1.003 1.079 3.235

C=C/C=C(\C(=O)C#CC)C1CCC1

Energy above the relaxed shape: 5.746 eV

atom,Fx (eV/Å),Fy (eV/Å),Fz (eV/Å),x (Å),y (Å),z (Å)
C1,2.737,8.007,-13.024,1.115,1.073,-4.079
C2,-0.620,-4.407,6.966,0.929,0.279,-3.195
C3,-2.652,0.362,7.219,0.503,0.853,-1.978
C4,-2.126,2.536,-1.117,0.296,0.108,-0.758
C5,0.402,1.220,-2.724,0.392,-1.354,-0.642
O6,-0.128,-0.680,0.270,0.325,-2.065,-1.638
C7,3.044,-5.172,9.828,0.651,-1.818,0.637
C8,-3.972,5.625,-12.370,1.049,-2.390,1.795
C9,-3.555,-3.843,4.392,1.388,-2.891,2.994
C10,8.327,0.050,-3.632,-0.455,0.748,0.587
C11,3.383,4.936,0.799,-1.025,2.095,0.441
C12,-1.537,-1.615,-5.605,-2.030,1.764,1.555
C13,-3.926,-2.326,1.919,-1.691,0.300,1.065
H14,-0.750,0.077,2.588,1.509,0.797,-5.180
H15,-0.182,-1.400,0.967,0.956,2.190,-4.150
H16,-0.232,-1.175,0.215,1.263,-0.714,-3.271
H17,1.265,-3.107,-1.736,0.175,2.027,-1.715
H18,1.759,-0.807,-0.934,0.628,-2.431,3.765
H19,1.986,0.111,1.014,2.376,-2.668,3.195
H20,1.057,2.773,0.140,1.126,-4.088,3.012
H21,-2.328,0.477,-0.152,0.515,0.657,1.241
H22,-0.445,0.266,-0.261,-1.448,2.210,-0.541
H23,-2.853,-2.587,-0.606,-0.134,3.077,0.624
H24,-0.186,0.206,0.137,-3.045,2.113,1.484
H25,1.902,0.833,4.784,-1.590,1.840,2.420
H26,0.104,0.451,0.561,-2.329,-0.128,0.265
H27,-0.472,-0.811,0.358,-1.589,-0.389,1.879

Bond to hydrogen, length, relaxed length, force on H away from its neighbour:
C1–H14 1.202 1.079 -2.635
C1–H15 1.130 1.083 -1.418
C2–H16 1.050 1.080 1.021
C3–H17 1.247 1.086 -3.624
C9–H18 1.176 1.087 -2.064
C9–H19 1.033 1.088 2.122
C9–H20 1.225 1.087 -2.933
C10–H21 1.173 1.094 -2.046
C11–H22 1.075 1.091 0.442
C11–H23 1.339 1.088 -3.880
C12–H24 1.076 1.086 0.233
C12–H25 0.973 1.089 5.176
C13–H26 1.109 1.091 -0.638
C13–H27 1.071 1.087 0.749

FC(F)(F)c1ncccc1-c1cccs1

Energy above the relaxed shape: 0.280 eV

atom,Fx (eV/Å),Fy (eV/Å),Fz (eV/Å),x (Å),y (Å),z (Å)
F1,2.664,0.745,5.208,-1.148,1.674,1.405
C2,-1.803,-0.963,-3.854,-1.691,1.506,0.314
F3,0.040,0.322,-0.686,-1.172,2.408,-0.534
F4,-0.721,0.074,-0.305,-2.973,1.797,0.461
C5,-0.174,-0.068,-0.325,-1.484,0.089,-0.197
N6,0.003,-0.060,-0.054,-2.585,-0.491,-0.662
C7,0.015,0.000,0.024,-2.500,-1.748,-1.094
C8,0.011,-0.015,0.001,-1.320,-2.476,-1.066
C9,-0.010,0.014,0.014,-0.174,-1.856,-0.596
C10,-0.032,-0.036,-0.015,-0.225,-0.531,-0.155
C11,-0.003,0.009,0.006,1.008,0.115,0.321
C12,-0.020,0.005,-0.026,1.613,1.266,-0.108
C13,0.017,0.021,-0.001,2.831,1.532,0.569
C14,-0.017,-0.020,0.003,3.132,0.581,1.501
S15,0.022,0.011,0.006,1.938,-0.641,1.560
H16,-0.016,-0.014,-0.009,-3.416,-2.184,-1.468
H17,0.005,-0.001,-0.006,-1.298,-3.498,-1.413
H18,0.006,-0.008,-0.005,0.772,-2.379,-0.575
H19,0.002,-0.008,0.013,1.203,1.890,-0.886
H20,0.000,-0.003,0.003,3.456,2.390,0.372
H21,0.013,-0.003,0.010,3.982,0.538,2.159

Bond to hydrogen, length, relaxed length, force on H away from its neighbour:
C7–H16 1.081 1.081 0.022
C8–H17 1.080 1.080 0.003
C9–H18 1.081 1.081 0.009
C12–H19 1.078 1.078 -0.015
C13–H20 1.080 1.080 -0.003
C14–H21 1.076 1.076 0.017

C=C[C@@H](CC(=O)O)S/C=C\C(=O)OC

Energy above the relaxed shape: 2.022 eV

atom,Fx (eV/Å),Fy (eV/Å),Fz (eV/Å),x (Å),y (Å),z (Å)
C1,-0.014,0.010,0.032,1.532,0.868,3.152
C2,-0.007,-0.018,-0.031,1.222,-0.204,2.424
C3,0.011,-0.013,0.025,1.565,-0.343,0.978
C4,0.013,0.027,-0.022,2.386,-1.599,0.704
C5,-0.006,-0.029,0.004,3.044,-1.557,-0.653
O6,-0.003,0.011,-0.001,3.408,-0.560,-1.215
O7,0.000,0.018,0.001,3.225,-2.792,-1.157
S8,0.000,0.023,0.002,0.051,-0.496,-0.041
C9,0.038,0.046,0.047,-0.573,1.102,0.181
C10,0.085,-0.146,-0.005,-1.694,1.601,-0.366
C11,1.519,0.913,1.378,-2.540,0.793,-1.242
O12,0.020,0.077,0.038,-2.326,-0.364,-1.532
O13,1.722,-1.406,0.644,-3.601,1.485,-1.693
C14,-6.596,6.325,-2.232,-4.228,0.531,-2.470
H15,0.010,-0.002,-0.020,1.259,0.938,4.195
H16,0.006,0.010,-0.001,2.072,1.701,2.720
H17,-0.002,0.001,0.007,0.676,-1.029,2.868
H18,0.002,-0.003,-0.004,2.125,0.524,0.628
H19,0.001,-0.002,0.001,3.190,-1.670,1.439
H20,-0.005,-0.017,0.007,1.784,-2.502,0.795
H21,-0.002,-0.004,0.007,3.679,-2.676,-2.002
H22,-0.003,-0.020,-0.012,0.017,1.731,0.838
H23,-0.008,0.001,-0.005,-1.990,2.618,-0.163
H24,1.740,-0.988,-2.011,-3.920,0.394,-3.431
H25,2.185,-2.466,0.584,-5.256,1.421,-2.840
H26,-0.706,-2.345,1.568,-4.869,-0.124,-2.030

Bond to hydrogen, length, relaxed length, force on H away from its neighbour:
C1–H15 1.080 1.080 -0.022
C1–H16 1.083 1.083 0.011
C2–H17 1.084 1.084 0.003
C3–H18 1.090 1.090 0.000
C4–H19 1.092 1.092 0.002
C4–H20 1.089 1.089 0.017
O7–H21 0.966 0.966 -0.008
C9–H22 1.084 1.084 -0.021
C10–H23 1.078 1.078 0.002
C14–H24 1.018 1.087 2.557
C14–H25 1.409 1.085 -3.305
C14–H26 1.017 1.087 2.635